# Conformers, computed (isolated molecules, atoms numbered as in the SMILES, hydrogens last, machine-learned potential, ±0.4 kJ/mol)

## CN(C)[C@@H]1CC[C@@H]2[C@@H](CN1)COC[C@@H]2B(O)O

{"conformer": "1", "shape": "C1-N2-C4-C5 -73°; C13-C14-B15-O16 63°; C14-B15-O16-H39 -178°; C14-B15-O17-H40 179°; C6 on C7 equatorial; C9 on C8 equatorial; B15 on C14 axial", "energy_above_the_lowest_kj_per_mol": 0.0}
{"conformer": "2", "shape": "C1-N2-C4-C5 -174°; C13-C14-B15-O16 134°; C14-B15-O16-H39 -2°; C14-B15-O17-H40 3°", "energy_above_the_lowest_kj_per_mol": 6.2}
{"conformer": "3", "shape": "C1-N2-C4-C5 67°; C13-C14-B15-O16 170°; C14-B15-O16-H39 180°; C14-B15-O17-H40 179°", "energy_above_the_lowest_kj_per_mol": 6.9}
{"conformer": "4", "shape": "C1-N2-C4-C5 -47°; C13-C14-B15-O16 -46°; C14-B15-O16-H39 -179°; C14-B15-O17-H40 179°", "energy_above_the_lowest_kj_per_mol": 11.9}
{"conformer": "5", "shape": "C1-N2-C4-C5 -67°; C13-C14-B15-O16 -8°; C14-B15-O16-H39 179°; C14-B15-O17-H40 -180°", "energy_above_the_lowest_kj_per_mol": 19.8}

## CN(C)[C@@H]1CC[C@@H]2[C@H](CN1)COC[C@H]2B(O)O

{"conformer": "1", "shape": "C1-N2-C4-C5 -176°; C13-C14-B15-O16 -106°; C14-B15-O16-H39 -1°; C14-B15-O17-H40 -178°; C6 on C7 equatorial; C9 on C8 axial; B15 on C14 equatorial", "energy_above_the_lowest_kj_per_mol": 0.0}
{"conformer": "2", "shape": "C1-N2-C4-C5 -167°; C13-C14-B15-O16 61°; C14-B15-O16-H39 0°; C14-B15-O17-H40 -180°; C6 on C7 equatorial; C9 on C8 axial; B15 on C14 equatorial", "energy_above_the_lowest_kj_per_mol": 9.0}
{"conformer": "3", "shape": "C1-N2-C4-C5 -175°; C13-C14-B15-O16 65°; C14-B15-O16-H39 -180°; C14-B15-O17-H40 179°; C6 on C7 equatorial; C9 on C8 axial; B15 on C14 equatorial", "energy_above_the_lowest_kj_per_mol": 10.9}

## CN(C)[C@@H]1CC[C@@H]2[C@H](Cc3ccccc3)NCN[C@@H]2C1

{"conformer": "1", "shape": "C1-N2-C4-C5 -65°; C7-C8-C9-C10 56°; C8-C9-C10-C11 64°; N2 on C4 axial; C8 on C7 equatorial; N18 on C19 axial; C6 on C7 axial; C9 on C8 equatorial; C20 on C19 equatorial", "energy_above_the_lowest_kj_per_mol": 0.0}
{"conformer": "2", "shape": "C1-N2-C4-C5 -63°; C7-C8-C9-C10 58°; C8-C9-C10-C11 -113°", "energy_above_the_lowest_kj_per_mol": 4.3}
{"conformer": "3", "shape": "C1-N2-C4-C5 -76°; C7-C8-C9-C10 57°; C8-C9-C10-C11 -114°", "energy_above_the_lowest_kj_per_mol": 7.4}
{"conformer": "4", "shape": "C1-N2-C4-C5 61°; C7-C8-C9-C10 60°; C8-C9-C10-C11 69°", "energy_above_the_lowest_kj_per_mol": 7.7}
{"conformer": "5", "shape": "C1-N2-C4-C5 45°; C7-C8-C9-C10 161°; C8-C9-C10-C11 -94°; N2 on C4 axial; C8 on C7 equatorial; N18 on C19 axial; C6 on C7 axial; C9 on C8 equatorial; C20 on C19 equatorial", "energy_above_the_lowest_kj_per_mol": 10.6}

## CN(C)[C@@H]1CC[C@@H]2[C@H]1N[C@@H]2S

{"conformer": "1", "shape": "C1-N2-C4-C5 -48°; N9-C10-S11-H27 166°", "energy_above_the_lowest_kj_per_mol": 0.0}
{"conformer": "2", "shape": "C1-N2-C4-C5 -55°; N9-C10-S11-H27 -46°", "energy_above_the_lowest_kj_per_mol": 1.6}
{"conformer": "3", "shape": "C1-N2-C4-C5 54°; N9-C10-S11-H27 165°", "energy_above_the_lowest_kj_per_mol": 3.3}
{"conformer": "4", "shape": "C1-N2-C4-C5 -55°; N9-C10-S11-H27 160°", "energy_above_the_lowest_kj_per_mol": 5.7}
{"conformer": "5", "shape": "C1-N2-C4-C5 -171°; N9-C10-S11-H27 165°", "energy_above_the_lowest_kj_per_mol": 7.3}

## CN(C)[C@@H]1CC[C@@H]2[C@H]1N[C@H]2S

{"conformer": "1", "shape": "C1-N2-C4-C5 -48°; N9-C10-S11-H27 65°", "energy_above_the_lowest_kj_per_mol": 0.0}
{"conformer": "2", "shape": "C1-N2-C4-C5 55°; N9-C10-S11-H27 63°", "energy_above_the_lowest_kj_per_mol": 4.1}
{"conformer": "3", "shape": "C1-N2-C4-C5 179°; N9-C10-S11-H27 50°", "energy_above_the_lowest_kj_per_mol": 5.6}
{"conformer": "4", "shape": "C1-N2-C4-C5 -49°; N9-C10-S11-H27 -173°", "energy_above_the_lowest_kj_per_mol": 6.7}
{"conformer": "5", "shape": "C1-N2-C4-C5 -172°; N9-C10-S11-H27 63°", "energy_above_the_lowest_kj_per_mol": 8.2}

## CN(C)[C@@H]1CC[C@H]2[C@@H]1N[C@@H]2S

{"conformer": "1", "shape": "C1-N2-C4-C5 -58°; N9-C10-S11-H27 -49°", "energy_above_the_lowest_kj_per_mol": 0.0}
{"conformer": "2", "shape": "C1-N2-C4-C5 179°; N9-C10-S11-H27 172°", "energy_above_the_lowest_kj_per_mol": 4.7}
{"conformer": "3", "shape": "C1-N2-C4-C5 -60°; N9-C10-S11-H27 75°", "energy_above_the_lowest_kj_per_mol": 5.1}
{"conformer": "4", "shape": "C1-N2-C4-C5 -58°; N9-C10-S11-H27 -62°", "energy_above_the_lowest_kj_per_mol": 12.4}